Bond lengths and angles, computed (gas phase, atoms numbered as in the SMILES, hydrogens last):

C=C(CO/C=C\c1ccco1)OC

bond	length (Å)
C1=C2	1.333
C2-C3	1.503
C3-O4	1.412
O4-C5	1.358
C5=C6	1.338
C6-C7	1.441
C7:C8	1.366
C8:C9	1.429
C9:C10	1.355
C10:O11	1.358
C2-O12	1.357
O12-C13	1.415
O11:C7	1.368
C1-H14	1.077
C1-H15	1.078
C3-H16	1.094
C3-H17	1.089
C5-H18	1.083
C6-H19	1.079
C8-H20	1.074
C9-H21	1.075
C10-H22	1.074
C13-H23	1.084
C13-H24	1.091
C13-H25	1.091

angle	value (degrees)
C1-C2-C3	124.6
C1-C2-O12	126.9
C3-C2-O12	108.5
C2-C3-O4	112.9
C3-O4-C5	114.6
O4-C5-C6	121.8
C5-C6-C7	125.2
C6-C7-C8	134.9
C6-C7-O11	115.4
C8-C7-O11	109.7
C7-C8-C9	106.4
C8-C9-C10	106.2
C9-C10-O11	110.6
C10-O11-C7	107.0

O=C(O)N(OC(F)(F)F)[C@H]1CO1

bond	length (Å)
O1=C2	1.201
C2-O3	1.333
C2-N4	1.400
N4-O5	1.404
O5-C6	1.371
C6-F7	1.329
C6-F8	1.321
C6-F9	1.316
N4-C10	1.435
C10-C11	1.451
C11-O12	1.442
O12-C10	1.410
O3-H13	0.964
C10-H14	1.079
C11-H15	1.080
C11-H16	1.082

angle	value (degrees)
O1-C2-O3	125.7
O1-C2-N4	122.0
O3-C2-N4	112.2
C2-N4-O5	113.9
C2-N4-C10	115.5
O5-N4-C10	113.2
N4-O5-C6	109.6
O5-C6-F7	112.0
O5-C6-F8	112.7
O5-C6-F9	105.8
F7-C6-F8	107.7
F7-C6-F9	109.1
F8-C6-F9	109.6
N4-C10-C11	121.9

C[C@H](CC[N+](=O)[O-])N(C)C

bond	length (Å)
C1-C2	1.527
C2-C3	1.526
C3-C4	1.514
C4-N5	1.499
N5=O6	1.219
N5-O7	1.221
C2-N8	1.463
N8-C9	1.450
N8-C10	1.454
C1-H11	1.090
C1-H12	1.090
C1-H13	1.090
C2-H14	1.094
C3-H15	1.092
C3-H16	1.090
C4-H17	1.086
C4-H18	1.089
C9-H19	1.100
C9-H20	1.089
C9-H21	1.089
C10-H22	1.099
C10-H23	1.089
C10-H24	1.087

angle	value (degrees)
C1-C2-C3	110.8
C1-C2-N8	115.4
C3-C2-N8	109.8
C2-C3-C4	112.7
C3-C4-N5	113.2
C4-N5-O6	117.3
C4-N5-O7	117.4
O6-N5-O7	125.1
C2-N8-C9	112.5
C2-N8-C10	114.1
C9-N8-C10	110.3

CN[C@H]1CO[C@H]2CC(C(C)=O)(C(C)=O)C[C@H](N(C)C)[C@H]2[C@@H](SC)C1

bond	length (Å)
C1-N2	1.451
N2-C3	1.457
C3-C4	1.522
C4-O5	1.414
O5-C6	1.419
C6-C7	1.520
C7-C8	1.538
C8-C9	1.541
C9-C10	1.508
C9=O11	1.209
C8-C12	1.534
C12-C13	1.510
C12=O14	1.212
C8-C15	1.537
C15-C16	1.534
C16-N17	1.462
N17-C18	1.452
N17-C19	1.451
C16-C20	1.530
C20-C21	1.539
C21-S22	1.827
S22-C23	1.803
C21-C24	1.530
C24-C3	1.544
C20-C6	1.534
C1-H25	1.091
C1-H26	1.088
C1-H27	1.099
N2-H28	1.011
C3-H29	1.103
C4-H30	1.096
C4-H31	1.092
C6-H32	1.099
C7-H33	1.091
C7-H34	1.091
C10-H35	1.089
C10-H36	1.088
C10-H37	1.086
C13-H38	1.085
C13-H39	1.091
C13-H40	1.088
C15-H41	1.090
C15-H42	1.094
C16-H43	1.090
C18-H44	1.090
C18-H45	1.089
C18-H46	1.100
C19-H47	1.089
C19-H48	1.090
C19-H49	1.100
C20-H50	1.097
C21-H51	1.095
C23-H52	1.088
C23-H53	1.089
C23-H54	1.089
C24-H55	1.092
C24-H56	1.089

angle	value (degrees)
C1-N2-C3	113.3
N2-C3-C4	109.4
N2-C3-C24	110.1
C4-C3-C24	115.0
C3-C4-O5	114.3
C4-O5-C6	116.5
O5-C6-C7	105.7
O5-C6-C20	114.3
C7-C6-C20	110.9
C6-C7-C8	112.5
C7-C8-C9	112.6
C7-C8-C12	111.1
C7-C8-C15	109.6
C9-C8-C12	105.6

CN[C@H]1CO[C@H]2CC(C(C)=O)(C(C)=O)C[C@H](N(C)C)[C@@H]2[C@H](SC)C1

bond	length (Å)
C1-N2	1.456
N2-C3	1.461
C3-C4	1.533
C4-O5	1.412
O5-C6	1.414
C6-C7	1.513
C7-C8	1.537
C8-C9	1.542
C9-C10	1.508
C9=O11	1.210
C8-C12	1.542
C12-C13	1.508
C12=O14	1.211
C8-C15	1.541
C15-C16	1.525
C16-N17	1.465
N17-C18	1.457
N17-C19	1.457
C16-C20	1.555
C20-C21	1.538
C21-S22	1.834
S22-C23	1.800
C21-C24	1.538
C24-C3	1.535
C20-C6	1.538
C1-H25	1.088
C1-H26	1.099
C1-H27	1.088
N2-H28	1.012
C3-H29	1.104
C4-H30	1.095
C4-H31	1.089
C6-H32	1.098
C7-H33	1.092
C7-H34	1.087
C10-H35	1.089
C10-H36	1.086
C10-H37	1.090
C13-H38	1.090
C13-H39	1.089
C13-H40	1.086
C15-H41	1.090
C15-H42	1.085
C16-H43	1.105
C18-H44	1.089
C18-H45	1.101
C18-H46	1.088
C19-H47	1.100
C19-H48	1.086
C19-H49	1.089
C20-H50	1.093
C21-H51	1.088
C23-H52	1.088
C23-H53	1.087
C23-H54	1.089
C24-H55	1.095
C24-H56	1.091

angle	value (degrees)
C1-N2-C3	113.8
N2-C3-C4	110.7
N2-C3-C24	109.1
C4-C3-C24	115.4
C3-C4-O5	115.3
C4-O5-C6	114.7
O5-C6-C7	107.1
O5-C6-C20	112.1
C7-C6-C20	111.1
C6-C7-C8	109.6
C7-C8-C9	110.5
C7-C8-C12	109.1
C7-C8-C15	112.2
C9-C8-C12	104.9

CN[C@H]1CO[C@H]2CC(C(C)=O)(C(C)=O)C[C@@H](N(C)C)[C@H]2[C@@H](SC)C1

bond	length (Å)
C1-N2	1.454
N2-C3	1.459
C3-C4	1.548
C4-O5	1.414
O5-C6	1.413
C6-C7	1.513
C7-C8	1.528
C8-C9	1.544
C9-C10	1.507
C9=O11	1.212
C8-C12	1.543
C12-C13	1.507
C12=O14	1.210
C8-C15	1.533
C15-C16	1.530
C16-N17	1.469
N17-C18	1.456
N17-C19	1.457
C16-C20	1.543
C20-C21	1.540
C21-S22	1.825
S22-C23	1.800
C21-C24	1.543
C24-C3	1.531
C20-C6	1.529
C1-H25	1.096
C1-H26	1.090
C1-H27	1.088
N2-H28	1.013
C3-H29	1.094
C4-H30	1.089
C4-H31	1.096
C6-H32	1.103
C7-H33	1.091
C7-H34	1.087
C10-H35	1.089
C10-H36	1.090
C10-H37	1.085
C13-H38	1.090
C13-H39	1.090
C13-H40	1.085
C15-H41	1.086
C15-H42	1.090
C16-H43	1.105
C18-H44	1.088
C18-H45	1.102
C18-H46	1.088
C19-H47	1.088
C19-H48	1.101
C19-H49	1.086
C20-H50	1.092
C21-H51	1.092
C23-H52	1.087
C23-H53	1.087
C23-H54	1.089
C24-H55	1.090
C24-H56	1.091

angle	value (degrees)
C1-N2-C3	114.3
N2-C3-C4	107.5
N2-C3-C24	114.4
C4-C3-C24	110.2
C3-C4-O5	114.5
C4-O5-C6	114.8
O5-C6-C7	106.8
O5-C6-C20	112.8
C7-C6-C20	113.1
C6-C7-C8	110.6
C7-C8-C9	111.6
C7-C8-C12	109.1
C7-C8-C15	111.6
C9-C8-C12	103.6